Bond lengths and angles, computed (gas phase, atoms numbered as in the SMILES, hydrogens last)

**C=CO[C@@H](/C=C/C1CCC1)CF**

| bond | length (Å) |
| --- | --- |
| C1=C2 | 1.332 |
| C2-O3 | 1.357 |
| O3-C4 | 1.425 |
| C4-C5 | 1.494 |
| C5=C6 | 1.332 |
| C6-C7 | 1.484 |
| C7-C8 | 1.551 |
| C8-C9 | 1.543 |
| C9-C10 | 1.543 |
| C4-C11 | 1.519 |
| C11-F12 | 1.382 |
| C10-C7 | 1.550 |

| angle | value (degrees) |
| --- | --- |
| C1-C2-O3 | 128.3 |
| C2-O3-C4 | 117.5 |
| O3-C4-C5 | 111.8 |
| O3-C4-C11 | 103.3 |
| C5-C4-C11 | 112.1 |
| C4-C5-C6 | 124.0 |
| C5-C6-C7 | 125.0 |
| C6-C7-C8 | 118.8 |
| C6-C7-C10 | 118.5 |
| C8-C7-C10 | 87.4 |
| C7-C8-C9 | 88.4 |
| C8-C9-C10 | 87.9 |
| C9-C10-C7 | 88.4 |
| C4-C11-F12 | 109.2 |

**C=CO[C@@H](/C=C\C1CCC1)CF**

| bond | length (Å) |
| --- | --- |
| C1=C2 | 1.333 |
| C2-O3 | 1.358 |
| O3-C4 | 1.425 |
| C4-C5 | 1.497 |
| C5=C6 | 1.335 |
| C6-C7 | 1.485 |
| C7-C8 | 1.551 |
| C8-C9 | 1.543 |
| C9-C10 | 1.543 |
| C4-C11 | 1.519 |
| C11-F12 | 1.383 |
| C10-C7 | 1.551 |

| angle | value (degrees) |
| --- | --- |
| C1-C2-O3 | 128.1 |
| C2-O3-C4 | 116.8 |
| O3-C4-C5 | 111.2 |
| O3-C4-C11 | 103.9 |
| C5-C4-C11 | 111.8 |
| C4-C5-C6 | 126.4 |
| C5-C6-C7 | 127.5 |
| C6-C7-C8 | 118.3 |
| C6-C7-C10 | 118.2 |
| C8-C7-C10 | 87.4 |
| C7-C8-C9 | 88.4 |
| C8-C9-C10 | 87.9 |
| C9-C10-C7 | 88.4 |
| C4-C11-F12 | 108.8 |

**C#CCN(C)C(=O)CC=O**

| bond | length (Å) |
| --- | --- |
| C1#C2 | 1.205 |
| C2-C3 | 1.468 |
| C3-N4 | 1.454 |
| N4-C5 | 1.452 |
| N4-C6 | 1.364 |
| C6=O7 | 1.218 |
| C6-C8 | 1.525 |
| C8-C9 | 1.508 |
| C9=O10 | 1.208 |

| angle | value (degrees) |
| --- | --- |
| C1-C2-C3 | 178.2 |
| C2-C3-N4 | 112.6 |
| C3-N4-C5 | 115.9 |
| C3-N4-C6 | 123.1 |
| C5-N4-C6 | 118.9 |
| N4-C6-O7 | 122.9 |
| N4-C6-C8 | 116.6 |
| O7-C6-C8 | 120.4 |
| C6-C8-C9 | 108.8 |
| C8-C9-O10 | 123.8 |

**N#CC[C@@H](O)[C@@H](O)Br**

| bond | length (Å) |
| --- | --- |
| N1#C2 | 1.156 |
| C2-C3 | 1.461 |
| C3-C4 | 1.528 |
| C4-O5 | 1.409 |
| C4-C6 | 1.523 |
| C6-O7 | 1.366 |
| C6-Br8 | 2.002 |

| angle | value (degrees) |
| --- | --- |
| N1-C2-C3 | 177.3 |
| C2-C3-C4 | 111.2 |
| C3-C4-O5 | 111.3 |
| C3-C4-C6 | 114.6 |
| O5-C4-C6 | 110.0 |
| C4-C6-O7 | 111.6 |
| C4-C6-Br8 | 107.8 |
| O7-C6-Br8 | 110.5 |